Computed enthalpies of homolysis of O=C(CCCO)OO (gas phase, 298.15 K, some bonds left out, ±1.9 kJ/mol)

bond  radicals formed                           enthalpy of homolysis (kJ/mol)
O-H   [O]CCCC(=O)OO + hydrogen atom ([H])       441.1
C-H   O=C(C[CH]CO)OO + hydrogen atom ([H])      415.4
O-H   [O]OC(=O)CCCO + hydrogen atom ([H])       406.3
C-O   [CH2]CCC(=O)OO + hydroxyl radical ([OH])  399.0
C-H   O=C([CH]CCO)OO + hydrogen atom ([H])      396.9
C-H   O=C(CC[CH]O)OO + hydrogen atom ([H])      392.2
C-C   [CH2]CC(=O)OO + [CH2]O                    367.8
C-C   [CH2]C(=O)OO + [CH2]CO                    365.5
C-O   O=[C]CCCO + [O]O                          346.8
O-O   [O]C(=O)CCCO + hydroxyl radical ([OH])    193.6